A relaxed molecule, computed positions (Å). Atoms in the order of the SMILES, hydrogens last

O=C(/C=C(\O)F)CF

{"atoms": ["O", "C", "C", "C", "O", "F", "C", "F", "H", "H", "H", "H"],
 "positions": [[1.49, 0.09, -0.48], [0.32, 0.4, -0.19], [-0.64, -0.52, 0.31], [-0.21, -1.81, 0.46], [0.97, -2.25, 0.19], [-1.01, -2.74, 0.92], [-0.06, 1.85, -0.39], [-1.37, 2.08, -0.05], [-1.64, -0.24, 0.56], [1.47, -1.43, -0.14], [0.59, 2.47, 0.23], [0.09, 2.1, -1.44]]}